## Computed enthalpies of isomers (gas phase, 298.15 K)

### C6H13ClOSi (±0.018 eV)

| isomer | relative enthalpy (eV) |
| --- | --- |
| C[Si](C)(C)O/C=C\CCl | 0.000 |
| C[Si](C)(C)/C=C(\O)CCl | 0.874 |

### C9H10ClOP (±0.02 eV)

| isomer | relative enthalpy (eV) |
| --- | --- |
| CC(=O)[P@@H]Cc1ccc(Cl)cc1 | 0.000 |
| Clc1ccc([P@@H]C[C@@H]2CO2)cc1 | 1.237 |

### C7H12S (±0.008 eV)

| isomer | relative enthalpy (eV) |
| --- | --- |
| CC/C=C/[C@@H]1C[C@H]1S | 0.000 |
| CC/C=C/[C@@H]1C[C@@H]1S | 0.010 |
| CC/C=C\[C@@H]1C[C@@H]1S | 0.044 |
| CC/C=C\[C@@H]1C[C@H]1S | 0.056 |

### C7H8F4O (±0.01 eV)

| isomer | relative enthalpy (eV) |
| --- | --- |
| O=C1[C@@H](C(F)F)CC[C@@H]1C(F)F | 0.000 |
| O=C1[C@H](C(F)F)CC[C@@H]1C(F)F | 0.044 |